Conformers (calculated, gas phase, atoms numbered as in the SMILES, hydrogens last, ±0.1 kcal/mol)

N#Cc1c(F)c(S)c(C(F)F)c(Br)c1F

conformer,shape,relative energy (kcal/mol)
1,C4-C6-S7-H16 1°; C6-C8-C9-F10 60°,0.00
2,C4-C6-S7-H16 179°; C6-C8-C9-F10 59°,0.26
3,C4-C6-S7-H16 0°; C6-C8-C9-F10 -121°,1.08

COc1[nH]cc(OC(F)(F)F)c1S

conformer,shape,relative energy (kcal/mol)
1,C1-O2-C3-N4 143°; C5-C6-O7-C8 -88°; C6-O7-C8-F9 64°; C6-C12-S13-H19 -78°,0.00
2,C1-O2-C3-N4 151°; C5-C6-O7-C8 -84°; C6-O7-C8-F9 66°; C6-C12-S13-H19 88°,0.24
3,C1-O2-C3-N4 177°; C5-C6-O7-C8 -2°; C6-O7-C8-F9 -60°; C6-C12-S13-H19 -80°,1.37
4,C1-O2-C3-N4 0°; C5-C6-O7-C8 -78°; C6-O7-C8-F9 67°; C6-C12-S13-H19 88°,2.57
5,C1-O2-C3-N4 1°; C5-C6-O7-C8 -8°; C6-O7-C8-F9 -179°; C6-C12-S13-H19 -86°,3.23

O=C(NCO)NC[N+](=O)[O-]

conformer,shape,relative energy (kcal/mol)
1,O1-C2-N3-C4 -7°; C2-N3-C4-O5 -65°; N3-C4-O5-H14 70°; O1-C2-N6-C7 -11°; C2-N6-C7-N8 -76°,0.00
2,O1-C2-N3-C4 -167°; C2-N3-C4-O5 -68°; N3-C4-O5-H14 -55°; O1-C2-N6-C7 -11°; C2-N6-C7-N8 -74°; hydrogen bond N6-H···O5 2.12 Å,0.92
3,O1-C2-N3-C4 151°; C2-N3-C4-O5 77°; N3-C4-O5-H14 56°; O1-C2-N6-C7 -21°; C2-N6-C7-N8 -80°; hydrogen bond N6-H···O5 2.12 Å,1.49
4,O1-C2-N3-C4 7°; C2-N3-C4-O5 64°; N3-C4-O5-H14 -69°; O1-C2-N6-C7 7°; C2-N6-C7-N8 -176°,3.63
5,O1-C2-N3-C4 4°; C2-N3-C4-O5 -69°; N3-C4-O5-H14 69°; O1-C2-N6-C7 157°; C2-N6-C7-N8 95°; hydrogen bond N3-H···O9 2.10 Å; hydrogen bond O5-H···O1 2.29 Å,3.64

OCC(CO)Cc1ccc(F)cc1

conformer,shape,relative energy (kcal/mol)
1,H14-O1-C2-C3 179°; O1-C2-C3-C4 -63°; C2-C3-C4-O5 71°; C3-C4-O5-H20 -47°; C2-C3-C6-C7 58°; hydrogen bond O5-H···O1 2.00 Å,0.00
2,H14-O1-C2-C3 49°; O1-C2-C3-C4 -74°; C2-C3-C4-O5 58°; C3-C4-O5-H20 -175°; C2-C3-C6-C7 -67°; hydrogen bond O1-H···O5 1.99 Å,1.11
3,H14-O1-C2-C3 -52°; O1-C2-C3-C4 68°; C2-C3-C4-O5 -59°; C3-C4-O5-H20 -70°; C2-C3-C6-C7 65°; hydrogen bond O1-H···O5 2.02 Å,1.15
4,H14-O1-C2-C3 54°; O1-C2-C3-C4 -71°; C2-C3-C4-O5 54°; C3-C4-O5-H20 76°; C2-C3-C6-C7 -88°; hydrogen bond O1-H···O5 2.03 Å,1.43
5,H14-O1-C2-C3 48°; O1-C2-C3-C4 -74°; C2-C3-C4-O5 60°; C3-C4-O5-H20 -172°; C2-C3-C6-C7 64°; hydrogen bond O1-H···O5 1.98 Å,1.63

CN(C)c1ncccc1[C@H]1CO1

conformer,shape,relative energy (kcal/mol)
1,C1-N2-C4-N5 11°; C8-C9-C10-C11 16°,0.00
2,C1-N2-C4-N5 -106°; C8-C9-C10-C11 -48°,0.43
3,C1-N2-C4-N5 -113°; C8-C9-C10-C11 -91°,0.85

COc1cc(/N=C/[C@H]2C[C@H](C)C[C@@H](/C=N/O)C2)cc2ccccc12

conformer,shape,relative energy (kcal/mol)
1,C1-O2-C3-C4 0°; C4-C5-N6-C7 133°; N6-C7-C8-C9 -121°; C12-C13-C14-N15 -118°; C14-N15-O16-H41 180°; C7 on C8 equatorial; C11 on C10 axial; C14 on C13 equatorial,0.00
2,C1-O2-C3-C4 0°; C4-C5-N6-C7 -134°; N6-C7-C8-C9 -2°; C12-C13-C14-N15 121°; C14-N15-O16-H41 180°; C7 on C8 equatorial; C11 on C10 axial; C14 on C13 equatorial,0.45
3,C1-O2-C3-C4 1°; C4-C5-N6-C7 -130°; N6-C7-C8-C9 -115°; C12-C13-C14-N15 123°; C14-N15-O16-H41 -179°; C7 on C8 equatorial; C11 on C10 axial; C14 on C13 equatorial,0.91
4,C1-O2-C3-C4 1°; C4-C5-N6-C7 43°; N6-C7-C8-C9 -118°; C12-C13-C14-N15 -118°; C14-N15-O16-H41 179°; C7 on C8 equatorial; C11 on C10 axial; C14 on C13 equatorial,1.00